## Enthalpies of homolysis, calculated (isolated molecules, 298.15 K, from a machine-learned potential, ±0.4 kcal/mol)

### CC(C)(O)CBr

bond: radicals formed | enthalpy of homolysis (kcal/mol)
C-Br: [CH2]C(C)(C)O + [Br] (bromine atom) | 73.1
C-C: [CH3] (methyl radical) + C[C](O)CBr | 81.6
C-C: C[C](C)O + [CH2]Br | 87.2
C-O: C[C](C)CBr + [OH] (hydroxyl radical) | 92.4
C-H: CC(C)(O)[CH]Br + [H] (hydrogen atom) | 100.5
C-H: [CH2]C(C)(O)CBr + [H] (hydrogen atom) | 102.9
O-H: CC(C)([O])CBr + [H] (hydrogen atom) | 108.1

### CC(C)(O)CC#N

C-C: C[C](C)O + [CH2]C#N | 80.6
C-C: [CH3] (methyl radical) + C[C](O)CC#N | 87.8
C-H: CC(C)(O)[CH]C#N + [H] (hydrogen atom) | 95.4
C-O: C[C](C)CC#N + [OH] (hydroxyl radical) | 97.4
C-H: [CH2]C(C)(O)CC#N + [H] (hydrogen atom) | 103.5
O-H: CC(C)([O])CC#N + [H] (hydrogen atom) | 107.5
C-C: [CH2]C(C)(C)O + [C]#N | 122.9